Geometry and vibrations (computed, gas phase, Å, at the energy minimum)

C[C@@H]1C[C@H]1[C@H]1CO1, C6H10O

17
C[C@@H]1C[C@H]1[C@H]1CO1
C -1.12 0.09 2.20
C -0.86 0.19 0.72
C -0.62 -1.06 -0.09
C 0.51 -0.10 0.18
C 1.05 0.73 -0.94
C 1.34 0.17 -2.25
O 0.17 0.96 -2.04
H -0.83 1.01 2.71
H -0.54 -0.73 2.62
H -2.17 -0.10 2.40
H -1.40 0.97 0.19
H -1.01 -1.08 -1.09
H -0.61 -2.00 0.44
H 1.25 -0.40 0.90
H 1.60 1.62 -0.64
H 1.15 -0.89 -2.42
H 2.09 0.63 -2.88

Harmonic vibrations (cm^-1): 89, 168, 200, 231, 293, 377, 464, 582, 749, 812, 854, 874, 901, 922, 976, 1012, 1071, 1088, 1103, 1120, 1126, 1146, 1167, 1182, 1205, 1237, 1288, 1346, 1412, 1432, 1454, 1499, 1503, 1518, 1529, 3031, 3104, 3106, 3112, 3125, 3141, 3152, 3164, 3209, 3236
Zero-point energy: 4.048 eV
Entropy at 298.15 K (vibrations below 60 cm^-1 counted as 60): 346.4 J/(mol K)
Rotational constants (GHz): 7.285, 1.580, 1.537

COC(=O)/C(=N/c1cnc(P(C)C)cn1)[C@@H]1COCN(C(N)=O)C1, C14H20N5O4P

44
COC(=O)/C(=N/c1cnc(P(C)C)cn1)[C@@H]1COCN(C(N)=O)C1
C 5.79 -0.79 -1.05
O 4.39 -0.60 -1.29
C 3.69 -0.24 -0.23
O 4.16 -0.04 0.87
C 2.22 -0.11 -0.50
N 1.70 -1.02 -1.23
C 0.31 -1.04 -1.43
C -0.42 -2.13 -0.92
N -1.74 -2.19 -1.03
C -2.34 -1.18 -1.69
P -4.18 -1.13 -1.79
C -4.50 -2.89 -2.19
C -4.50 -1.18 0.02
C -1.59 -0.16 -2.26
N -0.26 -0.07 -2.12
C 1.45 0.96 0.24
C 2.21 2.27 0.47
O 1.35 3.19 1.13
C 0.93 2.69 2.38
N 0.17 1.47 2.25
C -1.17 1.52 1.86
N -1.89 2.57 2.38
O -1.67 0.69 1.12
C 0.96 0.43 1.60
H 6.22 -1.07 -2.01
H 5.94 -1.57 -0.32
H 6.23 0.14 -0.69
H 0.09 -2.94 -0.41
H -4.25 -3.09 -3.23
H -5.57 -3.09 -2.05
H -3.92 -3.55 -1.54
H -5.58 -1.27 0.19
H -4.15 -0.26 0.47
H -3.98 -2.02 0.48
H -2.07 0.62 -2.83
H 0.57 1.19 -0.36
H 2.49 2.73 -0.47
H 3.10 2.10 1.08
H 0.34 3.48 2.83
H 1.80 2.47 3.00
H -2.88 2.46 2.24
H -1.63 2.92 3.29
H 1.81 0.20 2.24
H 0.34 -0.45 1.47

Harmonic vibrations (cm^-1): 25, 30, 35, 42, 44, 60, 70, 84, 87, 102, 120, 127, 156, 167, 180, 195, 198, 206, 229, 243, 266, 276, 326, 335, 348, 368, 397, 405, 418, 428, 438, 468, 483, 499, 522, 533, 566, 606, 640, 642, 659, 693, 697, 728, 750, 790, 800, 804, 821, 837, 869, 888, 890, 910, 921, 928, 935, 957, 960, 978, 1017, 1038, 1043, 1072, 1098, 1124, 1126, 1140, 1180, 1184, 1200, 1209, 1228, 1238, 1268, 1273, 1308, 1310, 1315, 1324, 1330, 1342, 1345, 1360, 1376, 1378, 1422, 1431, 1447, 1460, 1471, 1472, 1481, 1482, 1486, 1488, 1498, 1505, 1510, 1521, 1555, 1603, 1633, 1690, 1755, 1770, 3023, 3030, 3033, 3038, 3063, 3068, 3102, 3117, 3122, 3124, 3131, 3133, 3145, 3152, 3168, 3178, 3184, 3189, 3593, 3710
Zero-point energy: 9.546 eV
Entropy at 298.15 K (vibrations below 60 cm^-1 counted as 60): 697.8 J/(mol K)
Rotational constants (GHz): 0.322, 0.152, 0.112

c1cc(SCc2ccc3c(c2)CCC3)c[nH]1, C14H15NS

31
c1cc(SCc2ccc3c(c2)CCC3)c[nH]1
C -3.00 -2.25 -0.72
C -3.45 -0.97 -0.85
C -2.49 -0.26 -1.64
S -2.51 1.43 -2.07
C -1.87 2.15 -0.50
C -0.50 1.68 -0.16
C 0.63 2.34 -0.67
C 1.91 1.88 -0.40
C 2.07 0.76 0.40
C 0.96 0.10 0.92
C -0.32 0.55 0.64
C 1.39 -1.10 1.73
C 2.87 -0.81 2.01
C 3.34 0.06 0.83
C -1.49 -1.15 -1.95
N -1.81 -2.35 -1.40
H -3.43 -3.10 -0.22
H -4.36 -0.56 -0.45
H -2.58 1.92 0.29
H -1.89 3.23 -0.68
H 0.49 3.21 -1.30
H 2.77 2.41 -0.79
H -1.19 0.04 1.04
H 1.28 -2.01 1.12
H 0.80 -1.24 2.63
H 3.46 -1.71 2.14
H 2.94 -0.23 2.93
H 4.14 0.75 1.10
H 3.71 -0.57 0.01
H -0.58 -1.00 -2.51
H -1.26 -3.19 -1.48

Harmonic vibrations (cm^-1): 21, 34, 52, 82, 97, 147, 174, 237, 269, 289, 315, 356, 411, 429, 474, 493, 497, 563, 580, 624, 641, 650, 695, 715, 731, 758, 774, 801, 839, 865, 874, 885, 895, 899, 914, 927, 943, 953, 965, 1022, 1060, 1064, 1088, 1114, 1148, 1153, 1155, 1165, 1194, 1220, 1229, 1242, 1252, 1264, 1276, 1297, 1306, 1332, 1345, 1356, 1396, 1462, 1464, 1473, 1487, 1489, 1509, 1516, 1530, 1569, 1627, 1661, 3018, 3023, 3053, 3060, 3091, 3091, 3112, 3118, 3162, 3168, 3184, 3252, 3272, 3275, 3688
Zero-point energy: 6.999 eV
Entropy at 298.15 K (vibrations below 60 cm^-1 counted as 60): 495.0 J/(mol K)
Rotational constants (GHz): 0.786, 0.352, 0.272

C#CC1C=CC=CC=C1, C9H8

17
C#CC1C=CC=CC=C1
C 2.69 2.24 0.60
C 1.83 1.41 0.46
C 0.77 0.42 0.27
C 0.59 0.04 -1.18
C -0.14 -1.05 -1.51
C -0.92 -1.83 -0.58
C -1.56 -1.35 0.52
C -1.58 0.03 0.94
C -0.57 0.90 0.78
H 3.46 2.96 0.73
H 1.03 -0.49 0.82
H 1.07 0.64 -1.93
H -0.17 -1.35 -2.55
H -1.10 -2.87 -0.84
H -2.22 -2.03 1.05
H -2.50 0.39 1.40
H -0.68 1.94 1.02

Harmonic vibrations (cm^-1): 108, 139, 252, 290, 319, 409, 417, 510, 516, 600, 647, 656, 658, 717, 756, 815, 889, 925, 965, 978, 998, 1005, 1019, 1062, 1112, 1203, 1221, 1233, 1269, 1306, 1382, 1428, 1476, 1585, 1656, 1665, 2180, 3004, 3155, 3165, 3170, 3180, 3194, 3195, 3464
Zero-point energy: 3.713 eV
Entropy at 298.15 K (vibrations below 60 cm^-1 counted as 60): 359.7 J/(mol K)
Rotational constants (GHz): 3.574, 1.247, 0.989

CCOCCl, C3H7ClO

12
CCOCCl
C 1.01 1.50 -0.14
C 0.31 0.20 -0.44
O -0.38 -0.20 0.74
C -0.98 -1.42 0.64
Cl -2.43 -1.41 -0.45
H 0.28 2.26 0.14
H 1.72 1.38 0.67
H 1.54 1.85 -1.03
H -0.41 0.31 -1.25
H 1.03 -0.58 -0.72
H -1.36 -1.71 1.62
H -0.33 -2.19 0.22

Harmonic vibrations (cm^-1): 65, 138, 244, 298, 348, 516, 693, 826, 868, 1012, 1060, 1145, 1182, 1194, 1295, 1312, 1356, 1406, 1439, 1494, 1505, 1511, 1533, 3011, 3054, 3062, 3072, 3135, 3142, 3178
Zero-point energy: 2.734 eV
Entropy at 298.15 K (vibrations below 60 cm^-1 counted as 60): 332.5 J/(mol K)
Rotational constants (GHz): 10.995, 1.825, 1.674

CC(C)[C@@H]1CN(Cc2ccccc2)CCO1, C14H21NO

37
CC(C)[C@@H]1CN(Cc2ccccc2)CCO1
C -2.63 -3.06 -0.94
C -1.70 -2.28 -0.02
C -0.37 -3.01 0.12
C -1.51 -0.86 -0.54
C -0.60 -0.02 0.34
N -0.52 1.34 -0.17
C 0.36 2.16 0.67
C 1.79 1.70 0.60
C 2.43 1.60 -0.64
C 3.76 1.19 -0.72
C 4.45 0.86 0.44
C 3.82 0.95 1.68
C 2.49 1.36 1.75
C -1.85 1.92 -0.23
C -2.73 1.06 -1.11
O -2.80 -0.26 -0.61
H -2.82 -4.06 -0.55
H -3.59 -2.55 -1.06
H -2.18 -3.17 -1.93
H -2.17 -2.20 0.96
H 0.27 -2.57 0.88
H 0.17 -3.01 -0.83
H -0.54 -4.05 0.40
H -1.08 -0.90 -1.55
H -0.99 -0.04 1.37
H 0.41 -0.44 0.35
H 0.29 3.19 0.31
H 0.03 2.16 1.72
H 1.88 1.85 -1.54
H 4.24 1.12 -1.68
H 5.48 0.53 0.38
H 4.35 0.69 2.58
H 2.00 1.43 2.71
H -2.31 2.00 0.77
H -1.78 2.93 -0.65
H -3.75 1.43 -1.13
H -2.32 1.05 -2.13

Harmonic vibrations (cm^-1): 26, 39, 43, 75, 119, 147, 171, 212, 227, 239, 289, 305, 331, 341, 370, 411, 425, 430, 450, 467, 505, 536, 608, 624, 630, 710, 756, 833, 848, 862, 866, 904, 929, 931, 936, 967, 974, 980, 989, 1006, 1018, 1020, 1049, 1058, 1097, 1106, 1122, 1154, 1169, 1172, 1174, 1186, 1195, 1200, 1214, 1237, 1244, 1268, 1290, 1314, 1327, 1340, 1348, 1358, 1363, 1382, 1395, 1402, 1408, 1420, 1422, 1437, 1485, 1486, 1493, 1496, 1499, 1500, 1505, 1513, 1523, 1533, 1634, 1655, 2911, 2930, 2936, 2962, 3003, 3028, 3031, 3036, 3051, 3069, 3100, 3101, 3107, 3108, 3122, 3142, 3171, 3179, 3189, 3197, 3208
Zero-point energy: 8.946 eV
Entropy at 298.15 K (vibrations below 60 cm^-1 counted as 60): 514.6 J/(mol K)
Rotational constants (GHz): 0.860, 0.303, 0.251